# Calculated geometry (isolated molecules, Å, at the energy minimum)

## F[C@@H]1O[C@H]1S, C2H3FOS

8
C2H3FOS
F -1.791 0.181 1.262
C -0.504 0.355 0.898
O -0.297 1.215 -0.163
C -0.052 -0.202 -0.366
S 1.618 -0.764 -0.538
H 0.134 0.474 1.763
H -0.793 -0.675 -0.994
H 1.684 -0.584 -1.862

Rotational constants (GHz): 12.570, 2.234, 2.060

## F[C@@H]1O[C@H]1c1ccco1, C6H5FO2

14
C6H5FO2
F -1.297 -1.282 3.082
C -0.668 -1.289 1.884
O 0.708 -1.207 1.941
C -0.041 -0.061 1.420
C 0.129 0.261 0.006
C 0.446 1.416 -0.634
C 0.450 1.108 -2.032
C 0.139 -0.207 -2.124
O -0.065 -0.742 -0.892
H -1.094 -2.031 1.223
H -0.052 0.784 2.095
H 0.654 2.362 -0.168
H 0.661 1.772 -2.850
H 0.028 -0.883 -2.951

Rotational constants (GHz): 5.342, 0.934, 0.876

## F[C@@H]1O[C@H]1c1ccncc1, C7H6FNO

16
C7H6FNO
F -0.532 -3.299 -1.647
C -0.608 -1.967 -1.445
O 0.271 -1.207 -2.188
C 0.483 -1.290 -0.753
C 0.275 -0.048 0.024
C 0.754 0.053 1.326
C 0.516 1.222 2.037
N -0.144 2.271 1.541
C -0.590 2.164 0.287
C -0.411 1.038 -0.507
H -1.638 -1.634 -1.399
H 1.330 -1.907 -0.478
H 1.304 -0.759 1.781
H 0.878 1.324 3.051
H -1.114 3.026 -0.104
H -0.775 1.015 -1.524

Rotational constants (GHz): 4.016, 0.739, 0.667

## FC[C@@H]1O[C@H]1C(F)(F)F, C4H4F4O

13
C4H4F4O
F -0.524 1.680 -2.455
C -0.773 0.543 -1.710
C -0.043 0.629 -0.412
O 1.316 0.178 -0.413
C 0.356 -0.596 0.273
C 0.484 -0.621 1.770
F -0.649 -1.085 2.311
F 1.473 -1.429 2.151
F 0.721 0.584 2.278
H -1.848 0.483 -1.540
H -0.434 -0.321 -2.279
H -0.210 1.522 0.177
H 0.131 -1.568 -0.151

Rotational constants (GHz): 3.872, 0.815, 0.790

## FC[C@@H]1O[C@@H]1C(F)F, C4H5F3O

13
C4H5F3O
F 0.371 -1.467 1.182
C -0.902 -0.946 1.089
C -1.060 -0.023 -0.080
O -0.631 -0.473 -1.360
C 0.008 0.672 -0.794
C 1.466 0.527 -0.473
F 1.766 1.321 0.589
F 2.185 0.990 -1.528
H -1.596 -1.781 0.990
H -1.117 -0.403 2.009
H -2.035 0.458 -0.085
H -0.224 1.614 -1.280
H 1.771 -0.490 -0.261

Rotational constants (GHz): 3.150, 1.551, 1.254

## FC[C@@H]1O[C@H]1C(F)F, C4H5F3O

13
C4H5F3O
F 1.932 0.500 -2.261
C 0.896 0.931 -1.455
C 0.643 -0.075 -0.384
O -0.208 -1.171 -0.728
C -0.692 -0.202 0.191
C -0.842 -0.688 1.597
F -0.812 0.373 2.444
F -2.045 -1.289 1.752
H 1.186 1.888 -1.019
H 0.008 1.054 -2.073
H 1.501 -0.351 0.219
H -1.504 0.424 -0.164
H -0.062 -1.393 1.880

Rotational constants (GHz): 5.448, 0.937, 0.845